Conformers, computed (gas phase, atoms numbered as in the SMILES, hydrogens last, machine-learned potential, ±0.1 kcal/mol):

**CN(C)C/C=C\CBr**

conformer: shape, relative energy (kcal/mol)
- 1: C1-N2-C4-C5 -169°; N2-C4-C5-C6 -123°; C5-C6-C7-Br8 111°, 0.00
- 2: C1-N2-C4-C5 -168°; N2-C4-C5-C6 -122°; C5-C6-C7-Br8 -108°, 0.37
- 3: C1-N2-C4-C5 -173°; N2-C4-C5-C6 39°; C5-C6-C7-Br8 -116°, 0.59
- 4: C1-N2-C4-C5 175°; N2-C4-C5-C6 -69°; C5-C6-C7-Br8 -107°, 0.60
- 5: C1-N2-C4-C5 -175°; N2-C4-C5-C6 70°; C5-C6-C7-Br8 102°, 0.62

**CN(C)C/C=C/CC#N**

- 1: C1-N2-C4-C5 -68°; N2-C4-C5-C6 124°; C5-C6-C7-C8 0°, 0.00
- 2: C1-N2-C4-C5 -161°; N2-C4-C5-C6 15°; C5-C6-C7-C8 1°, 0.20
- 3: C1-N2-C4-C5 69°; N2-C4-C5-C6 -125°; C5-C6-C7-C8 -122°, 0.28
- 4: C1-N2-C4-C5 168°; N2-C4-C5-C6 125°; C5-C6-C7-C8 -122°, 0.43
- 5: C1-N2-C4-C5 162°; N2-C4-C5-C6 -13°; C5-C6-C7-C8 -119°, 0.87

**CN(C)C/C=C\CC#N**

- 1: C1-N2-C4-C5 68°; N2-C4-C5-C6 28°; C5-C6-C7-C8 -121°, 0.00
- 2: C1-N2-C4-C5 -173°; N2-C4-C5-C6 41°; C5-C6-C7-C8 -112°, 0.03
- 3: C1-N2-C4-C5 168°; N2-C4-C5-C6 118°; C5-C6-C7-C8 -114°, 0.08
- 4: C1-N2-C4-C5 174°; N2-C4-C5-C6 -62°; C5-C6-C7-C8 -130°, 0.19
- 5: C1-N2-C4-C5 70°; N2-C4-C5-C6 -121°; C5-C6-C7-C8 -113°, 0.33

**CN(C)C/C=C/CC(=O)OO**

- 1: C1-N2-C4-C5 -170°; N2-C4-C5-C6 -124°; C5-C6-C7-C8 -122°; C6-C7-C8-O9 -44°; C7-C8-O10-O11 179°; hydrogen bond O11-H···O9 1.84 Å, 0.00
- 2: C1-N2-C4-C5 -67°; N2-C4-C5-C6 127°; C5-C6-C7-C8 123°; C6-C7-C8-O9 61°; C7-C8-O10-O11 179°; hydrogen bond O11-H···O9 1.84 Å, 0.01
- 3: C1-N2-C4-C5 -68°; N2-C4-C5-C6 126°; C5-C6-C7-C8 -123°; C6-C7-C8-O9 -50°; C7-C8-O10-O11 179°; hydrogen bond O11-H···O9 1.84 Å, 0.08
- 4: C1-N2-C4-C5 -68°; N2-C4-C5-C6 125°; C5-C6-C7-C8 112°; C6-C7-C8-O9 -91°; C7-C8-O10-O11 -176°; hydrogen bond O11-H···O9 1.84 Å, 0.40
- 5: C1-N2-C4-C5 163°; N2-C4-C5-C6 -13°; C5-C6-C7-C8 -118°; C6-C7-C8-O9 -36°; C7-C8-O10-O11 178°; hydrogen bond O11-H···O9 1.84 Å, 0.73

**CN(C)C/C=C\CC(=O)OO**

- 1: C1-N2-C4-C5 -72°; N2-C4-C5-C6 -30°; C5-C6-C7-C8 -41°; C6-C7-C8-O9 -32°; C7-C8-O10-O11 176°; hydrogen bond O11-H···O9 1.82 Å, 0.00
- 2: C1-N2-C4-C5 -180°; N2-C4-C5-C6 85°; C5-C6-C7-C8 -107°; C6-C7-C8-O9 -80°; C7-C8-O10-O11 14°; hydrogen bond O11-H···N2 1.74 Å, 0.86
- 3: C1-N2-C4-C5 168°; N2-C4-C5-C6 118°; C5-C6-C7-C8 -122°; C6-C7-C8-O9 -63°; C7-C8-O10-O11 -179°; hydrogen bond O11-H···O9 1.84 Å, 1.31
- 4: C1-N2-C4-C5 170°; N2-C4-C5-C6 136°; C5-C6-C7-C8 84°; C6-C7-C8-O9 -68°; C7-C8-O10-O11 -179°; hydrogen bond O11-H···O9 1.84 Å, 1.47
- 5: C1-N2-C4-C5 178°; N2-C4-C5-C6 -92°; C5-C6-C7-C8 35°; C6-C7-C8-O9 -111°; C7-C8-O10-O11 -162°; hydrogen bond O11-H···N2 1.85 Å, 1.92

**CN(C)C/C=C/CC(C)(C)C**

- 1: C1-N2-C4-C5 172°; N2-C4-C5-C6 127°; C5-C6-C7-C8 117°; C6-C7-C8-C9 -61°, 0.00
- 2: C1-N2-C4-C5 68°; N2-C4-C5-C6 -125°; C5-C6-C7-C8 114°; C6-C7-C8-C9 179°, 0.20
- 3: C1-N2-C4-C5 74°; N2-C4-C5-C6 15°; C5-C6-C7-C8 -114°; C6-C7-C8-C9 60°, 1.22
- 4: C1-N2-C4-C5 -64°; N2-C4-C5-C6 -117°; C5-C6-C7-C8 -117°; C6-C7-C8-C9 61°, 1.42